Calculated conformers (gas phase, atoms numbered as in the SMILES, hydrogens last, machine-learned potential, ±0.4 kJ/mol):

CC(C)CC(O)(O)c1ccc(N)cc1:

conformer  shape                                                                                         ΔE (kJ/mol)
1          C1-C2-C4-C5 66°; C2-C4-C5-O6 -70°; C4-C5-O6-H24 -54°; C4-C5-O7-H25 -177°; C4-C5-C8-C9 71°     0.00
2          C1-C2-C4-C5 147°; C2-C4-C5-O6 -62°; C4-C5-O6-H24 -57°; C4-C5-O7-H25 -175°; C4-C5-C8-C9 -103°  0.35
3          C1-C2-C4-C5 -180°; C2-C4-C5-O6 78°; C4-C5-O6-H24 -53°; C4-C5-O7-H25 -175°; C4-C5-C8-C9 79°    4.41
4          C1-C2-C4-C5 95°; C2-C4-C5-O6 63°; C4-C5-O6-H24 175°; C4-C5-O7-H25 60°; C4-C5-C8-C9 -76°       5.80
5          C1-C2-C4-C5 87°; C2-C4-C5-O6 61°; C4-C5-O6-H24 175°; C4-C5-O7-H25 158°; C4-C5-C8-C9 103°      9.25

C1CC[C@@H]2S[C@@H]3CC[C@@H]3[C@H]2NC1:

conformer  shape                    ΔE (kJ/mol)
1          differs in other angles  0.00
2          differs in other angles  1.57
3          differs in other angles  8.30
4          differs in other angles  17.56

C1CC[C@@H]2S[C@@H]3CC[C@H]3[C@@H]2NC1:

conformer  shape                    ΔE (kJ/mol)
1          differs in other angles  0.00
2          differs in other angles  7.74
3          differs in other angles  8.61
4          differs in other angles  16.02

C1CC[C@@H]2S[C@H]3CC[C@@H]3[C@H]2NC1:

conformer  shape                    ΔE (kJ/mol)
1          differs in other angles  0.00
2          differs in other angles  23.01

C=CCCP(=O)(O)O:

conformer  shape                                                                                          ΔE (kJ/mol)
1          C1-C2-C3-C4 119°; C2-C3-C4-P5 176°; C3-C4-P5-O6 -58°; C4-P5-O7-H16 141°; C4-P5-O8-H17 -143°    0.00
2          C1-C2-C3-C4 -118°; C2-C3-C4-P5 -179°; C3-C4-P5-O6 -57°; C4-P5-O7-H16 141°; C4-P5-O8-H17 -142°  0.06
3          C1-C2-C3-C4 118°; C2-C3-C4-P5 179°; C3-C4-P5-O6 180°; C4-P5-O7-H16 -142°; C4-P5-O8-H17 142°    0.95
4          C1-C2-C3-C4 121°; C2-C3-C4-P5 72°; C3-C4-P5-O6 -56°; C4-P5-O7-H16 -144°; C4-P5-O8-H17 142°     1.29

CSc1cc2nnsc2c2c1[C@@H](C(N)=O)CCC2:

conformer  shape                                                        ΔE (kJ/mol)
1          C1-S2-C3-C4 0°; C11-C12-C13-N14 11°; C12-C13-N14-H24 -172°   0.00
2          C1-S2-C3-C4 77°; C11-C12-C13-N14 -151°; C12-C13-N14-H24 24°  4.82
3          C1-S2-C3-C4 -93°; C11-C12-C13-N14 6°; C12-C13-N14-H24 -173°  7.81